**Reaction thermochemistry, calculated (isolated molecules, 298.15 K, ±3 kJ/mol)**

| reaction | type | ΔH (kJ/mol) |
| --- | --- | --- |
| NCC(O)C[N+](=O)[O-] + ClCl → NC(Cl)C(O)C[N+](=O)[O-] + Cl | chlorination of a saturated carbon | -136 |
| NCC(O)C[N+](=O)[O-] + ClCl → NCC(O)(Cl)C[N+](=O)[O-] + Cl | chlorination of a saturated carbon | -140 |
| NCC(O)C[N+](=O)[O-] + C → CC(O)CN + C[N+](=O)[O-] | exchange of groups with methane | 17 |
| NCC(O)C[N+](=O)[O-] + 3 [H][H] → NCC(O)CN + 2 O | reduction of the nitro group with hydrogen | -433 |
| CC(=O)Nc1cc(S)n[nH]1 + C → CC + O=CNc1cc(S)n[nH]1 | exchange of groups with methane | 40 |
| CC(=O)Nc1cc(S)n[nH]1 + O[N+](=O)[O-] → CC(=O)Nc1[nH]nc(S)c1[N+](=O)[O-] + O | nitration of the aromatic ring with nitric acid | -141 |
| CC(=O)Nc1cc(S)n[nH]1 + ClCl → O=C(CCl)Nc1cc(S)n[nH]1 + Cl | chlorination of a saturated carbon | -110 |
| CC(=O)Nc1cc(S)n[nH]1 + ClCl → CC(=O)Nc1[nH]nc(S)c1Cl + Cl | chlorination of the aromatic ring | -113 |
| CSc1ccc(C(C)(C)C)o1 + O[N+](=O)[O-] → CSc1oc(C(C)(C)C)cc1[N+](=O)[O-] + O | nitration of the aromatic ring with nitric acid | -120 |
| CSc1ccc(C(C)(C)C)o1 + ClCl → CSc1oc(C(C)(C)C)cc1Cl + Cl | chlorination of the aromatic ring | -112 |
| CSc1ccc(C(C)(C)C)o1 + OO → CS(=O)c1ccc(C(C)(C)C)o1 + O | oxidation of the sulfur atom with hydrogen peroxide | -199 |
| CSc1ccc(C(C)(C)C)o1 + ClCl → CSc1cc(Cl)c(C(C)(C)C)o1 + Cl | chlorination of the aromatic ring | -103 |